**Calculated deprotonation enthalpies (gas phase, 298.15 K, ±0.5 kcal/mol)**

C#CC1C=C1c1ccc(C(F)(F)F)cc1:

ion formed	atom	deprotonation enthalpy (kcal/mol)
[C-]#CC1C=C1c1ccc(C(F)(F)F)cc1	C	373.5

COC(=O)C1C=COC1:

ion formed	atom	deprotonation enthalpy (kcal/mol)
COC(=O)[C-]1C=COC1	C	360.4

CC(=O)NC1CCN(S)C1:

ion formed	atom	deprotonation enthalpy (kcal/mol)
CC(=O)NC1CCN([S-])C1	S	345.8
CC(=O)[N-]C1CCN(S)C1	N	354.1
[CH2-]C(=O)NC1CCN(S)C1	C	372.7

CCc1coc(C(N)=O)n1:

ion formed	atom	deprotonation enthalpy (kcal/mol)
CCc1coc(C([NH-])=O)n1	N	356.2

COC(=N)CC(=O)OC:

ion formed	atom	deprotonation enthalpy (kcal/mol)
COC(=N)[CH-]C(=O)OC	C	347.9

CCOC(O)(C=CF)Cc1nnc(C=O)s1:

ion formed	atom	deprotonation enthalpy (kcal/mol)
CCOC([O-])(C=CF)Cc1nnc(C=O)s1	O	337.5

NC(=O)ONc1ncc(C(=O)c2nc(CCO)n[nH]2)o1:

ion formed	atom	deprotonation enthalpy (kcal/mol)
NC(=O)O[N-]c1ncc(C(=O)c2nc(CCO)n[nH]2)o1	N	322.4
NC(=O)ONc1ncc(C(=O)c2nc(CCO)n[n-]2)o1	N	324.9
[NH-]C(=O)ONc1ncc(C(=O)c2nc(CCO)n[nH]2)o1	N	332.0

CS(=O)(=O)c1cccc(C(=O)CF)c1:

ion formed	atom	deprotonation enthalpy (kcal/mol)
CS(=O)(=O)c1cccc(C(=O)[CH-]F)c1	C	347.9
[CH2-]S(=O)(=O)c1cccc(C(=O)CF)c1	C	355.1

CN=NCC=O:

ion formed	atom	deprotonation enthalpy (kcal/mol)
CN=N[CH-]C=O	C	338.7